Vibrations, computed (gas phase, harmonic)

N#C[C@@]12CNCN[C@@H]1CC[C@H](/C(CC1CNCNC1)=N/O)[C@@H]2NO, C15H27N7O2

Vibrational wavenumbers, cm⁻¹: 18, 35, 42, 54, 75, 99, 124, 132, 143, 152, 159, 174, 181, 202, 217, 220, 246, 252, 308, 314, 325, 330, 342, 355, 372, 386, 399, 420, 439, 453, 465, 473, 503, 506, 545, 575, 576, 608, 634, 665, 674, 713, 742, 758, 791, 794, 815, 824, 867, 874, 890, 895, 912, 926, 935, 956, 971, 985, 993, 1003, 1014, 1025, 1053, 1055, 1069, 1074, 1086, 1101, 1123, 1126, 1134, 1142, 1153, 1167, 1172, 1179, 1184, 1194, 1214, 1232, 1242, 1259, 1267, 1280, 1290, 1306, 1326, 1334, 1341, 1342, 1351, 1359, 1367, 1369, 1372, 1374, 1385, 1390, 1391, 1397, 1399, 1411, 1414, 1428, 1437, 1469, 1478, 1482, 1486, 1493, 1494, 1502, 1503, 1504, 1506, 1515, 1516, 1531, 1714, 2274, 2958, 2989, 2994, 3005, 3032, 3036, 3038, 3039, 3046, 3047, 3051, 3056, 3076, 3077, 3079, 3091, 3094, 3101, 3114, 3155, 3506, 3509, 3510, 3525, 3532, 3833, 3840
Zero-point energy: 1172.1 kJ/mol
Entropy at 298.15 K (vibrations below 60 cm^-1 counted as 60): 651.7 J/(mol K)
Rotational constants (GHz): 0.473, 0.136, 0.127

N#C[C@@]12CNN[C@@]1(CNC(F)F)CC[C@H](C(F)F)C2, C11H16F4N4

Vibrational wavenumbers, cm⁻¹: 30, 46, 58, 68, 90, 123, 134, 146, 153, 181, 213, 248, 272, 280, 298, 322, 385, 393, 404, 444, 458, 477, 518, 520, 537, 558, 608, 619, 640, 680, 704, 763, 810, 822, 830, 852, 875, 909, 948, 970, 991, 1013, 1016, 1022, 1032, 1062, 1092, 1100, 1113, 1137, 1140, 1147, 1167, 1180, 1190, 1199, 1204, 1238, 1250, 1257, 1285, 1298, 1308, 1330, 1334, 1352, 1368, 1379, 1384, 1392, 1396, 1397, 1422, 1440, 1445, 1494, 1498, 1503, 1505, 1513, 1532, 1534, 2282, 3030, 3034, 3049, 3052, 3056, 3057, 3072, 3103, 3108, 3112, 3114, 3115, 3122, 3486, 3507, 3546
Zero-point energy: 747.0 kJ/mol
Entropy at 298.15 K (vibrations below 60 cm^-1 counted as 60): 559.2 J/(mol K)
Rotational constants (GHz): 0.504, 0.243, 0.194

N#C[C@@]12CNN[C@]1(CNC(F)F)CC[C@@H](C(F)F)C2, C11H16F4N4

Vibrational wavenumbers, cm⁻¹: 21, 48, 67, 72, 82, 97, 129, 152, 165, 170, 199, 213, 268, 273, 287, 328, 355, 383, 410, 428, 482, 499, 525, 534, 547, 592, 600, 633, 677, 703, 709, 757, 792, 800, 834, 862, 895, 911, 943, 955, 968, 992, 1000, 1017, 1023, 1034, 1067, 1090, 1098, 1109, 1151, 1158, 1166, 1170, 1178, 1199, 1206, 1229, 1241, 1266, 1286, 1304, 1309, 1331, 1346, 1363, 1374, 1374, 1390, 1400, 1411, 1420, 1431, 1440, 1447, 1489, 1496, 1500, 1506, 1509, 1512, 1530, 2280, 3034, 3044, 3046, 3059, 3060, 3065, 3088, 3093, 3100, 3105, 3110, 3129, 3133, 3497, 3517, 3550
Zero-point energy: 746.7 kJ/mol
Entropy at 298.15 K (vibrations below 60 cm^-1 counted as 60): 561.9 J/(mol K)
Rotational constants (GHz): 0.529, 0.235, 0.203

N#C[C@@]12CNN[C@]1(CNC(F)F)CC[C@H](C(F)F)C2, C11H16F4N4

Vibrational wavenumbers, cm⁻¹: 26, 42, 65, 73, 83, 101, 128, 145, 151, 160, 202, 232, 275, 288, 327, 357, 380, 386, 403, 471, 482, 494, 521, 534, 539, 548, 569, 602, 642, 669, 693, 707, 760, 829, 843, 878, 892, 915, 927, 946, 954, 986, 1013, 1036, 1043, 1054, 1072, 1093, 1100, 1112, 1116, 1147, 1154, 1165, 1182, 1193, 1209, 1232, 1260, 1264, 1283, 1304, 1309, 1332, 1346, 1356, 1369, 1371, 1384, 1392, 1394, 1408, 1447, 1451, 1452, 1486, 1488, 1496, 1508, 1512, 1528, 1555, 2275, 3036, 3048, 3055, 3061, 3064, 3068, 3075, 3090, 3102, 3109, 3114, 3126, 3143, 3500, 3520, 3584
Zero-point energy: 746.5 kJ/mol
Entropy at 298.15 K (vibrations below 60 cm^-1 counted as 60): 560.4 J/(mol K)
Rotational constants (GHz): 0.741, 0.206, 0.199

N#C[C@@]12CS[C@@H]1CN[C@@H]1C[C@H]1C2, C9H12N2S

Vibrational wavenumbers, cm⁻¹: 83, 114, 146, 199, 254, 270, 309, 320, 348, 372, 434, 447, 481, 536, 571, 602, 680, 728, 770, 796, 822, 847, 877, 903, 945, 964, 996, 1020, 1030, 1055, 1065, 1073, 1109, 1130, 1141, 1151, 1169, 1191, 1221, 1235, 1272, 1280, 1295, 1328, 1350, 1385, 1402, 1454, 1463, 1483, 1494, 1497, 1523, 2281, 3041, 3047, 3070, 3074, 3084, 3093, 3099, 3144, 3148, 3162, 3241, 3548
Zero-point energy: 524.3 kJ/mol
Entropy at 298.15 K (vibrations below 60 cm^-1 counted as 60): 415.3 J/(mol K)
Rotational constants (GHz): 1.289, 0.742, 0.575

N#C[C@@]12CS[C@H]1CN[C@@H]1C[C@@H]1C2, C9H12N2S

Vibrational wavenumbers, cm⁻¹: 106, 116, 138, 200, 228, 266, 293, 309, 341, 373, 431, 438, 498, 550, 608, 642, 661, 729, 744, 789, 811, 854, 856, 878, 922, 965, 998, 1028, 1063, 1070, 1073, 1094, 1132, 1134, 1147, 1156, 1185, 1196, 1219, 1247, 1256, 1284, 1312, 1330, 1347, 1392, 1416, 1434, 1473, 1484, 1488, 1498, 1513, 2284, 3007, 3048, 3061, 3073, 3094, 3097, 3100, 3146, 3156, 3170, 3241, 3558
Zero-point energy: 524.9 kJ/mol
Entropy at 298.15 K (vibrations below 60 cm^-1 counted as 60): 414.2 J/(mol K)
Rotational constants (GHz): 1.434, 0.704, 0.625